Conformers of COC(=O)[C@@H]1CC[C@H](CNc2cnc3ncccc3c2)[C@@H](O)C1 (computed, gas phase, atoms numbered as in the SMILES, hydrogens last, machine-learned potential, ±0.1 kcal/mol)

| conformer | shape | ΔE (kcal/mol) |
| --- | --- | --- |
| 1 | C1-O2-C3-O4 0°; O2-C3-C5-C6 -62°; C7-C8-C9-N10 178°; C8-C9-N10-C11 -93°; C9-N10-C11-C12 24°; C3 on C5 axial; C9 on C8 equatorial; O22 on C21 equatorial | 0.00 |
| 2 | C1-O2-C3-O4 -1°; O2-C3-C5-C6 -74°; C7-C8-C9-N10 62°; C8-C9-N10-C11 65°; C9-N10-C11-C12 -162°; C3 on C5 equatorial; C9 on C8 axial; O22 on C21 axial | 0.49 |
| 3 | C1-O2-C3-O4 0°; O2-C3-C5-C6 -165°; C7-C8-C9-N10 172°; C8-C9-N10-C11 -175°; C9-N10-C11-C12 -23°; C3 on C5 equatorial; C9 on C8 axial; O22 on C21 axial | 1.93 |
| 4 | C1-O2-C3-O4 -1°; O2-C3-C5-C6 -83°; C7-C8-C9-N10 67°; C8-C9-N10-C11 87°; C9-N10-C11-C12 -14°; C3 on C5 equatorial; C9 on C8 axial; O22 on C21 axial | 2.13 |
| 5 | C1-O2-C3-O4 0°; O2-C3-C5-C6 68°; C7-C8-C9-N10 69°; C8-C9-N10-C11 -170°; C9-N10-C11-C12 166°; C3 on C5 equatorial; C9 on C8 axial; O22 on C21 axial | 2.95 |